## Conformers of N#C[C@H]1CN(N)CCO1, calculated (isolated molecules, atoms numbered as in the SMILES, hydrogens last, machine-learned potential, ±0.1 kcal/mol)

| conformer | shape | relative energy (kcal/mol) |
| --- | --- | --- |
| 1 | C4-N5-N6-H13 159°; C2 on C3 axial; N6 on N5 equatorial | 0.00 |
| 2 | C4-N5-N6-H13 -160°; C2 on C3 equatorial; N6 on N5 equatorial | 0.40 |
| 3 | C4-N5-N6-H13 -77°; C2 on C3 equatorial; N6 on N5 equatorial | 0.41 |
| 4 | C4-N5-N6-H13 73°; C2 on C3 axial; N6 on N5 equatorial | 2.33 |
| 5 | C4-N5-N6-H13 -177°; C2 on C3 equatorial; N6 on N5 equatorial | 2.94 |

18
N#C[C@H]1CN(N)CCO1 conformer 1, 0.00 kcal/mol
N 3.041 -0.139 -1.354
C 2.312 -0.286 -0.470
C 1.391 -0.493 0.672
C 0.495 0.721 0.877
N -0.408 0.847 -0.249
N -1.205 2.008 -0.050
C -1.202 -0.365 -0.386
C -0.279 -1.549 -0.585
O 0.634 -1.669 0.501
H 2.000 -0.650 1.561
H -0.050 0.575 1.822
H 1.088 1.630 0.951
H -1.559 2.293 -0.953
H -2.008 1.782 0.538
H -1.828 -0.527 0.508
H -1.856 -0.261 -1.252
H 0.274 -1.436 -1.522
H -0.837 -2.481 -0.609

18
N#C[C@H]1CN(N)CCO1 conformer 2, 0.40 kcal/mol
N -3.033 2.350 0.937
C -2.221 1.721 0.409
C -1.149 0.956 -0.238
C 0.073 0.878 0.670
N 1.091 0.095 -0.006
N 2.245 0.064 0.826
C 0.576 -1.235 -0.301
C -0.657 -1.110 -1.172
O -1.655 -0.330 -0.530
H -0.867 1.466 -1.166
H 0.468 1.872 0.863
H -0.228 0.425 1.626
H 3.034 -0.179 0.242
H 2.147 -0.669 1.529
H 0.321 -1.772 0.626
H 1.345 -1.799 -0.830
H -1.106 -2.082 -1.356
H -0.387 -0.650 -2.128

18
N#C[C@H]1CN(N)CCO1 conformer 3, 0.41 kcal/mol
N -1.190 -3.682 -0.330
C -0.958 -2.560 -0.480
C -0.698 -1.123 -0.618
C -0.496 -0.483 0.752
N -0.229 0.933 0.561
N -0.013 1.610 1.794
C 0.954 1.103 -0.270
C 0.724 0.422 -1.601
O 0.444 -0.963 -1.428
H -1.567 -0.658 -1.096
H 0.338 -0.991 1.262
H -1.399 -0.602 1.350
H -0.916 1.756 2.225
H 0.537 1.025 2.423
H 1.843 0.671 0.214
H 1.119 2.169 -0.410
H 1.614 0.472 -2.222
H -0.109 0.901 -2.125

18
N#C[C@H]1CN(N)CCO1 conformer 4, 2.33 kcal/mol
N 0.773 -3.104 -0.799
C 0.549 -2.276 -0.023
C 0.260 -1.233 0.989
C 0.998 0.059 0.667
N 0.460 0.619 -0.561
N 1.132 1.898 -0.758
C -0.955 0.899 -0.358
C -1.665 -0.403 -0.058
O -1.126 -1.017 1.109
H 0.593 -1.609 1.954
H 0.873 0.752 1.509
H 2.060 -0.148 0.533
H 2.079 1.652 -1.037
H 0.721 2.280 -1.606
H -1.098 1.615 0.463
H -1.363 1.331 -1.273
H -1.575 -1.084 -0.909
H -2.716 -0.232 0.156